**Molecules in contact (computed, gas phase, best geometry found, against the relaxed molecules far apart, machine-learned potential, ±0.4 kJ/mol)**

| pair | binding energy (kJ/mol) | closest contact |
| --- | --- | --- |
| c1ccccc1 with CC(=O)O | 19.2 | C···H 2.41 Å |
| CC#C[C@@H]1CS1 with CC#N | 22.4 | H···N 2.52 Å |